Bond lengths and angles (computed, gas phase, atoms numbered as in the SMILES, hydrogens last)

CCO[C@@]12CCC[C@]1(OC[C@H]1NCC[C@H]3CCCC[C@H]31)CCC2:

bond: length (Å)
C1-C2: 1.510
C2-O3: 1.413
O3-C4: 1.415
C4-C5: 1.535
C5-C6: 1.548
C6-C7: 1.542
C7-C8: 1.525
C8-O9: 1.414
O9-C10: 1.410
C10-C11: 1.517
C11-N12: 1.461
N12-C13: 1.460
C13-C14: 1.525
C14-C15: 1.529
C15-C16: 1.529
C16-C17: 1.526
C17-C18: 1.524
C18-C19: 1.526
C19-C20: 1.529
C8-C21: 1.535
C21-C22: 1.548
C22-C23: 1.543
C8-C4: 1.537
C20-C11: 1.537
C23-C4: 1.525
C20-C15: 1.537

angle: value (degrees)
C1-C2-O3: 107.5
C2-O3-C4: 115.2
O3-C4-C5: 110.8
O3-C4-C8: 108.1
O3-C4-C23: 115.5
C5-C4-C8: 102.1
C5-C4-C23: 114.9
C8-C4-C23: 104.1
C4-C5-C6: 105.9
C5-C6-C7: 106.4
C6-C7-C8: 104.1
C7-C8-O9: 115.6
C7-C8-C21: 114.9
C7-C8-C4: 104.1

CCO[C@@]12CCC[C@]1(OC[C@H]1NCC[C@@H]3CCCC[C@@H]31)CCC2:

bond: length (Å)
C1-C2: 1.510
C2-O3: 1.418
O3-C4: 1.410
C4-C5: 1.547
C5-C6: 1.533
C6-C7: 1.526
C7-C8: 1.530
C8-O9: 1.416
O9-C10: 1.414
C10-C11: 1.526
C11-N12: 1.461
N12-C13: 1.458
C13-C14: 1.519
C14-C15: 1.528
C15-C16: 1.529
C16-C17: 1.525
C17-C18: 1.524
C18-C19: 1.524
C19-C20: 1.529
C8-C21: 1.550
C21-C22: 1.533
C22-C23: 1.521
C8-C4: 1.582
C20-C11: 1.531
C23-C4: 1.523
C20-C15: 1.539

angle: value (degrees)
C1-C2-O3: 107.2
C2-O3-C4: 118.0
O3-C4-C5: 114.1
O3-C4-C8: 114.9
O3-C4-C23: 106.1
C5-C4-C8: 104.3
C5-C4-C23: 112.7
C8-C4-C23: 104.6
C4-C5-C6: 107.1
C5-C6-C7: 103.7
C6-C7-C8: 103.4
C7-C8-O9: 113.7
C7-C8-C21: 112.4
C7-C8-C4: 105.4